Calculated enthalpies of isomers (isolated molecules, 298.15 K):

C14H17F3N2 (±0.04 eV)

isomer	ΔH relative to the lowest isomer listed (eV)
FC(F)(F)[C@H]1CCC[C@@H](/C=N/c2cccnc2)CC1	0.000
Cc1ncc(N(C)C)cc1[C@H](C)CC#CC(F)(F)F	1.791

C8H7F3N2O (±0.03 eV)

isomer	ΔH relative to the lowest isomer listed (eV)
CC(=O)Nc1ccc(C(F)(F)F)cn1	0.000
CC(=O)Nc1cc(C(F)(F)F)ccn1	0.032
CC(=O)Nc1ccnc(C(F)(F)F)c1	0.219
CC(=O)Nc1ccc(C(F)(F)F)nc1	0.276
FC(F)(F)Oc1nccc2c1CCN2	0.640

C7H11BrN2O2 (±0.02 eV)

isomer	ΔH relative to the lowest isomer listed (eV)
CC(=O)[C@H]1C[C@H](C(N)=O)[C@@H](Br)N1	0.000
CC(=O)NN1CC[C@H](Br)CC1=O	0.530
CC(=O)N[C@H]1CCN(Br)C(=O)C1	0.640
CN[C@H]1O[C@H]2C[C@@]2(C(N)=O)[C@H]1Br	1.427

C10H18N6O3 (±0.013 eV)

isomer	ΔH relative to the lowest isomer listed (eV)
OCCO/C(=N\O)n1nncc1NC[C@H]1CCCN1	0.000
OCCO/C(=N/O)n1nncc1NC[C@H]1CCCN1	0.040